Calculated positions (Å), relaxed molecules. Atoms in the order of the SMILES, hydrogens last

21
C9H11N
C 0.602 -1.746 -2.977
C 0.184 -1.004 -1.738
C -1.026 -1.293 -1.104
C -1.428 -0.591 0.022
C -0.633 0.423 0.572
C -1.095 1.127 1.771
C -0.332 1.639 2.751
N 1.058 1.656 2.814
C 0.570 0.722 -0.077
C 0.968 0.017 -1.209
H 0.325 -2.798 -2.916
H 1.678 -1.684 -3.126
H 0.120 -1.330 -3.862
H -1.659 -2.078 -1.499
H -2.371 -0.834 0.496
H -2.166 1.203 1.906
H -0.815 2.129 3.586
H 1.512 0.951 2.254
H 1.421 1.679 3.751
H 1.182 1.541 0.275
H 1.903 0.273 -1.691

Bonds of each atom but hydrogen, with their lengths:
C1: C2 1.503, H11 1.090, H12 1.088, H13 1.090
C2: C1 1.503, C3 1.396, C10 1.392
C3: C2 1.396, C4 1.386, H14 1.083
C4: C3 1.386, C5 1.401, H15 1.083
C5: C4 1.401, C6 1.465, C9 1.399
C6: C5 1.465, C7 1.343, H16 1.082
C7: C6 1.343, N8 1.392, H17 1.082
N8: C7 1.392, H18 1.008, H19 1.005
C9: C5 1.399, C10 1.392, H20 1.081
C10: C2 1.392, C9 1.392, H21 1.083

Double bond: C6=C7
Aromatic bonds: C2:C3, C2:C10, C3:C4, C4:C5, C5:C9, C9:C10

SMILES: Cc1ccc(/C=C\N)cc1

23
C9H9F3O2
C -2.679 -4.097 -2.808
O -1.542 -3.308 -2.440
C -1.804 -2.353 -1.533
O -2.897 -2.165 -1.058
C -0.585 -1.586 -1.211
C -0.634 -0.584 -0.319
C 0.510 0.216 0.045
C 0.447 1.218 0.944
C 1.594 2.022 1.303
C 1.538 3.016 2.196
C 2.719 3.842 2.563
F 2.982 3.759 3.876
F 2.507 5.139 2.296
F 3.828 3.481 1.913
H -3.458 -3.464 -3.223
H -3.071 -4.620 -1.940
H -2.318 -4.800 -3.550
H 0.329 -1.862 -1.716
H -1.586 -0.363 0.150
H 1.456 -0.010 -0.435
H -0.499 1.444 1.424
H 2.535 1.797 0.818
H 0.623 3.281 2.709

Bonds of each atom but hydrogen, with their lengths:
C1: O2 1.432, H15 1.086, H16 1.087, H17 1.084
O2: C1 1.432, C3 1.343
C3: O2 1.343, O4 1.206, C5 1.476
O4: C3 1.206
C5: C3 1.476, C6 1.342, H18 1.080
C6: C5 1.342, C7 1.443, H19 1.084
C7: C6 1.443, C8 1.348, H20 1.085
C8: C7 1.348, C9 1.446, H21 1.085
C9: C8 1.446, C10 1.337, H22 1.082
C10: C9 1.337, C11 1.487, H23 1.082
C11: C10 1.487, F12 1.342, F13 1.341, F14 1.335
F12: C11 1.342
F13: C11 1.341
F14: C11 1.335

Double bonds: C3=O4, C5=C6, C7=C8, C9=C10

SMILES: COC(=O)/C=C/C=C/C=C/C(F)(F)F